Acidities of O=C(Cl)C=CCO, calculated (isolated molecules, 298.15 K, machine-learned potential, ±0.4 kcal/mol):

ion formed,atom,deprotonation enthalpy (kcal/mol)
O=C(Cl)C=CC[O-],O,356.8